Isomers (calculated, isolated molecules, 298.15 K)

**C9H14N2O (±0.9 kJ/mol)**

isomer: relative enthalpy (kJ/mol)
- CN(C)[C@@H]1CCC(=O)[C@@H](C#N)C1: 0.0
- CN(C)[C@@H]1CCC(=O)[C@H](C#N)C1: 7.3

**C5H10O2 (±0.7 kJ/mol)**

- C[C@@H]1O[C@H]1CCO: 0.0
- C[C@@H]1O[C@@H]1CCO: 4.4

**C4H4F3NO2 (±0.8 kJ/mol)**

- NC(=O)[C@@H]1O[C@H]1C(F)(F)F: 0.0
- NC(=O)[C@@H]1O[C@@H]1C(F)(F)F: 10.2

**C9H11N (±1.9 kJ/mol)**

- c1cnc2c(c1)CCCC2: 0.0
- C=Cc1cncc(CC)c1: 78.4
- C=Cc1cnccc1CC: 81.1
- Cc1ncccc1C1CC1: 103.3
- C=C(C)[C@@H]1C[C@@H]1/C=C\C#N: 214.8
- C=C(C)[C@@H](C#N)CC#CC: 245.6
- C=CCC[C@@H](C#N)C#CC: 265.1
- C#CC/C=C/C=N/C(=C)C: 329.7

**C12H24N2O2S (±1.1 kJ/mol)**

- CO[C@@H]1OCN[C@H]2[C@H](CN)CS[C@@]12C(C)(C)C: 0.0
- CO[C@@H]1OCN[C@@H]2[C@H](CN)CS[C@]12C(C)(C)C: 17.1
- CO[C@@H]1OCN[C@@H]2[C@@H](CN)CS[C@@]12C(C)(C)C: 38.1
- CO[C@@H]1OCN[C@@H]2[C@H](CN)CS[C@@]12C(C)(C)C: 73.9

**C14H17NO3 (±1.2 kJ/mol)**

- CC(C)[C@@H]1CC[C@@H](c2ccc([N+](=O)[O-])cc2)C1=O: 0.0
- CC(C)[C@@H]1CC[C@H](c2ccc([N+](=O)[O-])cc2)C1=O: 0.7

**C10H8N2O2 (±1 kJ/mol)**

- C#CC/N=C/c1ccc([N+](=O)[O-])cc1: 0.0
- C#CC/N=C\c1ccc([N+](=O)[O-])cc1: 21.7

**C5H11O5P (±0.9 kJ/mol)**

- C[C@@H]1CO[C@@H](OP(=O)(O)O)C1: 0.0
- C[C@@H]1CO[C@H](OP(=O)(O)O)C1: 2.6